Geometry (calculated, isolated molecules, Å, at the energy minimum):

CC(C)(C)ON[C@@H]1C[C@@H]2[C@H](C#N)Cc3cccnc3[C@@H]2O1, C16H21N3O2:

Rotational constants (GHz): 0.382, 0.307, 0.247

42
C16H21N3O2
C -1.0268 -1.0724 3.4205
C -0.3292 -0.1868 2.3993
C -1.0633 1.1318 2.2416
C 1.1259 0.0407 2.7743
O -0.4358 -0.7742 1.0848
N 0.1652 -2.0725 1.0604
C 0.7212 -2.2899 -0.2528
C 1.7782 -1.2549 -0.6309
C 1.4228 -0.8651 -2.0664
C 1.7423 0.5837 -2.4452
C 3.1846 0.8288 -2.3571
N 4.3227 1.0130 -2.2637
C 0.9748 1.5812 -1.5747
C -0.4965 1.2735 -1.5592
C -1.4228 2.2744 -1.2736
C -2.7700 1.9637 -1.2280
C -3.1498 0.6515 -1.4960
N -2.2858 -0.3143 -1.7908
C -0.9824 -0.0120 -1.8007
C -0.0737 -1.1720 -2.1546
O -0.2589 -2.2843 -1.2916
H -0.4950 -2.0139 3.5450
H -2.0485 -1.2781 3.1011
H -1.0616 -0.5714 4.3876
H -1.0685 1.6710 3.1880
H -2.0914 0.9585 1.9262
H -0.5741 1.7505 1.4901
H 1.6702 -0.9012 2.7760
H 1.6017 0.7244 2.0702
H 1.1887 0.4821 3.7688
H -0.6216 -2.7118 1.1475
H 1.1201 -3.3047 -0.2115
H 2.7843 -1.6578 -0.5518
H 1.6973 -0.4074 0.0438
H 1.9424 -1.5291 -2.7576
H 1.4512 0.7385 -3.4877
H 1.1406 2.5932 -1.9446
H 1.3696 1.5538 -0.5566
H -1.0820 3.2850 -1.0851
H -3.5138 2.7149 -1.0064
H -4.1950 0.3695 -1.4862
H -0.3572 -1.5099 -3.1528

CC(C)(C)ON[C@@H]1C[C@@H]2[C@H](C#N)Cc3cccnc3[C@H]2O1, C16H21N3O2:

Rotational constants (GHz): 0.577, 0.206, 0.188

42
C16H21N3O2
C 0.5726 3.0817 1.9879
C -0.3959 2.0267 2.4962
C -0.3317 1.9057 4.0105
C -1.8098 2.3222 2.0312
O -0.1230 0.7435 1.8898
N 1.1641 0.2466 2.2703
C 1.7094 -0.4747 1.1471
C 1.9279 0.4340 -0.0787
C 1.3091 -0.3774 -1.2057
C 0.7207 0.3131 -2.4288
C -0.3134 1.2801 -2.0384
N -1.1187 2.0473 -1.7212
C 0.1651 -0.7753 -3.3714
C -0.4475 -1.9806 -2.6835
C -1.0831 -2.9490 -3.4551
C -1.5954 -4.0834 -2.8460
C -1.4539 -4.2129 -1.4699
N -0.8666 -3.2948 -0.7029
C -0.3723 -2.2102 -1.3012
C 0.2251 -1.1298 -0.4554
O 0.8892 -1.5701 0.7126
H 1.5993 2.7915 2.2033
H 0.4516 3.2227 0.9139
H 0.3717 4.0337 2.4793
H -0.9967 1.1125 4.3524
H 0.6830 1.6878 4.3397
H -0.6457 2.8415 4.4717
H -1.8534 2.3418 0.9431
H -2.1288 3.2921 2.4112
H -2.4957 1.5599 2.3982
H 0.9587 -0.4433 2.9889
H 2.6342 -0.9158 1.5189
H 1.3865 1.3662 0.0657
H 2.9818 0.6563 -0.2287
H 2.0265 -1.1192 -1.5685
H 1.4874 0.8786 -2.9608
H -0.5612 -0.3390 -4.0573
H 0.9993 -1.1270 -3.9827
H -1.1691 -2.8144 -4.5262
H -2.0934 -4.8510 -3.4199
H -1.8353 -5.0863 -0.9571
H -0.5726 -0.4308 -0.1728

C=C(C)CC[C@@H](Cl)c1ccncc1, C11H14ClN:

Rotational constants (GHz): 0.874, 0.535, 0.389

27
C11H14ClN
C -1.8420 1.3651 -1.1637
C -1.5203 1.4991 0.1250
C -1.3911 2.8466 0.7728
C -1.2860 0.2991 1.0034
C 0.0912 0.2804 1.6725
C 1.2276 0.2875 0.6601
Cl 2.7913 0.3843 1.5486
C 1.2277 -0.9170 -0.2377
C 1.0431 -0.7787 -1.6070
C 1.0041 -1.9200 -2.4023
N 1.1331 -3.1593 -1.9279
C 1.3154 -3.2809 -0.6084
C 1.3696 -2.2070 0.2679
H -2.0311 2.2282 -1.7877
H -1.9333 0.3883 -1.6194
H -0.3691 3.0311 1.1095
H -1.6681 3.6409 0.0837
H -2.0310 2.9128 1.6548
H -2.0379 0.2902 1.7974
H -1.4252 -0.6118 0.4196
H 0.2100 1.1419 2.3297
H 0.1816 -0.6099 2.2960
H 1.1876 1.1883 0.0513
H 0.9261 0.1998 -2.0520
H 0.8628 -1.8323 -3.4721
H 1.4255 -4.2914 -0.2366
H 1.5385 -2.3752 1.3227

C=CO[C@@H](/C=C\CC)c1ccco1, C11H14O2:

Rotational constants (GHz): 0.923, 0.671, 0.475

27
C11H14O2
C -2.9162 -1.5292 -0.0209
C -1.9705 -2.4568 0.1262
O -0.6287 -2.2772 0.2393
C -0.1700 -0.9312 0.2768
C 1.2370 -0.9729 0.7928
C 1.7849 -0.0885 1.6285
C 1.1364 1.1245 2.2204
C 1.6752 2.4080 1.5885
C -0.2276 -0.3194 -1.0877
C -0.1012 -0.8148 -2.3421
C -0.2075 0.3103 -3.2242
C -0.3849 1.3949 -2.4342
O -0.4027 1.0304 -1.1206
H -2.7137 -0.4732 -0.1057
H -3.9420 -1.8556 -0.0767
H -2.2062 -3.5098 0.1772
H -0.8086 -0.3467 0.9426
H 1.8343 -1.7846 0.3959
H 2.8310 -0.2281 1.8807
H 0.0544 1.0891 2.0985
H 1.3342 1.1416 3.2943
H 1.4339 2.4365 0.5270
H 2.7590 2.4647 1.6903
H 1.2445 3.2877 2.0647
H 0.0331 -1.8495 -2.6016
H -0.1623 0.3076 -4.2985
H -0.5159 2.4422 -2.6315

CO[C@@H]1C[C@@H](SC)CC[C@H](CCO)[C@@H](Oc2cccc(O)c2F)C1, C18H27FO4S:

Rotational constants (GHz): 0.283, 0.135, 0.100

51
C18H27FO4S
C -1.0946 2.8401 -1.8147
O -0.8416 2.4183 -0.4912
C -1.5945 1.2665 -0.1143
C -1.7356 1.3689 1.3917
C -2.5909 0.3148 2.0871
S -4.2951 0.2343 1.4613
C -4.8704 1.9010 1.8246
C -2.0606 -1.1239 2.0574
C -0.5511 -1.2460 2.2946
C 0.3407 -1.5087 1.0742
C 1.7542 -1.8414 1.5773
C 1.9098 -3.3141 1.8875
O 3.1693 -3.4951 2.5196
C 0.4023 -0.4010 0.0177
O 1.2369 -0.9745 -1.0044
C 1.8994 -0.1533 -1.8500
C 1.9348 1.2381 -1.7996
C 2.6926 1.9376 -2.7393
C 3.4130 1.2899 -3.7296
C 3.3755 -0.0997 -3.7867
O 4.0721 -0.7571 -4.7489
C 2.6235 -0.7928 -2.8554
F 2.6103 -2.1398 -2.9390
C -0.9281 -0.0050 -0.6343
H -0.4935 3.7291 -1.9858
H -2.1516 3.0878 -1.9470
H -0.8116 2.0839 -2.5512
H -2.5899 1.3309 -0.5679
H -2.1496 2.3552 1.6045
H -0.7384 1.3713 1.8379
H -2.6590 0.6147 3.1366
H -5.9354 1.9174 1.6059
H -4.7237 2.1366 2.8772
H -4.3736 2.6448 1.2057
H -2.5967 -1.6713 2.8331
H -2.3315 -1.6085 1.1185
H -0.3811 -2.0843 2.9718
H -0.1782 -0.3687 2.8296
H -0.0602 -2.3846 0.5488
H 2.5049 -1.5718 0.8378
H 1.9662 -1.2706 2.4845
H 1.8555 -3.8864 0.9568
H 1.1018 -3.6574 2.5425
H 3.3121 -4.4331 2.6510
H 0.9037 0.4761 0.4387
H 1.3685 1.7752 -1.0552
H 2.7146 3.0171 -2.6900
H 3.9999 1.8296 -4.4571
H 3.9330 -1.7012 -4.6293
H -0.7290 0.1489 -1.6961
H -1.6288 -0.8379 -0.5872

CO[C@@H]1C[C@@H](SC)CC[C@H](CCO)[C@H](Oc2cccc(O)c2F)C1, C18H27FO4S:

Rotational constants (GHz): 0.284, 0.158, 0.119

51
C18H27FO4S
C -1.4701 -2.1434 -2.4271
O -1.2426 -1.0773 -1.5363
C -0.0915 -0.2991 -1.8519
C 1.1674 -1.0336 -1.4124
C 2.5058 -0.3967 -1.7727
S 2.7285 -0.1236 -3.5573
C 2.5578 -1.8038 -4.1809
C 2.8226 0.9437 -1.1006
C 2.4588 1.0204 0.3886
C 1.2031 1.8257 0.7397
C 1.1952 2.0665 2.2539
C 0.0144 2.8614 2.7855
O 0.2076 3.2489 4.1386
C -0.1430 1.2561 0.2787
O -0.3465 0.0467 1.0125
C -1.6070 -0.3259 1.3318
C -2.7835 0.3237 0.9715
C -4.0079 -0.1838 1.4015
C -4.0925 -1.3286 2.1785
C -2.9200 -1.9853 2.5355
O -2.9764 -3.1100 3.2949
C -1.7064 -1.4755 2.1101
F -0.5852 -2.1350 2.4764
C -0.3284 1.0778 -1.2390
H -1.5240 -1.7866 -3.4611
H -2.4236 -2.5862 -2.1521
H -0.6975 -2.9145 -2.3621
H -0.0556 -0.1578 -2.9394
H 1.1190 -1.1877 -0.3348
H 1.1454 -2.0286 -1.8593
H 3.2812 -1.1058 -1.4693
H 2.8518 -1.7813 -5.2274
H 1.5316 -2.1594 -4.1117
H 3.2210 -2.4799 -3.6439
H 3.8931 1.1111 -1.2229
H 2.3375 1.7578 -1.6426
H 3.2834 1.5027 0.9163
H 2.3779 0.0205 0.8205
H 1.2862 2.8000 0.2422
H 1.2347 1.1000 2.7639
H 2.1030 2.6097 2.5230
H -0.0962 3.7932 2.2291
H -0.9190 2.3004 2.6866
H 0.2332 2.4528 4.6724
H -0.8932 1.9805 0.6027
H -2.7586 1.1961 0.3385
H -4.9150 0.3263 1.1113
H -5.0397 -1.7264 2.5097
H -2.0783 -3.4233 3.4360
H 0.2995 1.8097 -1.7464
H -1.3583 1.3272 -1.4986